**Conformers (computed, gas phase, atoms numbered as in the SMILES, hydrogens last, ±0.4 kJ/mol)**

C#C[C@]1(O)Cc2c1cc(B(O)O)c(OC(F)(F)F)c2C(C)C

| conformer | shape | ΔE (kJ/mol) |
| --- | --- | --- |
| 1 | C2-C3-O4-H24 48°; C8-C9-B10-O11 20°; C9-B10-O11-H28 -177°; C9-B10-O12-H29 -4°; C9-C13-O14-C15 91° | 0.00 |
| 2 | C2-C3-O4-H24 -38°; C8-C9-B10-O11 -33°; C9-B10-O11-H28 -8°; C9-B10-O12-H29 6°; C9-C13-O14-C15 -88° | 12.77 |
| 3 | C2-C3-O4-H24 -38°; C8-C9-B10-O11 -143°; C9-B10-O11-H28 -6°; C9-B10-O12-H29 7°; C9-C13-O14-C15 89° | 13.10 |
| 4 | C2-C3-O4-H24 43°; C8-C9-B10-O11 143°; C9-B10-O11-H28 6°; C9-B10-O12-H29 -8°; C9-C13-O14-C15 -89° | 13.23 |
| 5 | C2-C3-O4-H24 -38°; C8-C9-B10-O11 -154°; C9-B10-O11-H28 179°; C9-B10-O12-H29 -176°; C9-C13-O14-C15 87° | 22.25 |

O=C(Cc1n[nH]c(/N=C\c2ccnnn2)n1)c1ccccc1

| conformer | shape | ΔE (kJ/mol) |
| --- | --- | --- |
| 1 | O1-C2-C3-C4 -92°; C2-C3-C4-N5 111°; N6-C7-N8-C9 -156°; N8-C9-C10-C11 37°; O1-C2-C17-C18 -5° | 0.00 |
| 2 | O1-C2-C3-C4 2°; C2-C3-C4-N5 -105°; N6-C7-N8-C9 143°; N8-C9-C10-C11 -25°; O1-C2-C17-C18 1° | 0.17 |
| 3 | O1-C2-C3-C4 6°; C2-C3-C4-N5 -106°; N6-C7-N8-C9 140°; N8-C9-C10-C11 -26°; O1-C2-C17-C18 -3° | 0.30 |
| 4 | O1-C2-C3-C4 -126°; C2-C3-C4-N5 -137°; N6-C7-N8-C9 159°; N8-C9-C10-C11 -31°; O1-C2-C17-C18 10° | 1.90 |

C=CC[N@]1C[C@@H]1[SiH3]

| conformer | shape | ΔE (kJ/mol) |
| --- | --- | --- |
| 1 | C1-C2-C3-N4 -128°; C2-C3-N4-C5 153° | 0.00 |
| 2 | C1-C2-C3-N4 124°; C2-C3-N4-C5 -88° | 0.72 |
| 3 | C1-C2-C3-N4 -126°; C2-C3-N4-C5 -89° | 4.62 |
| 4 | C1-C2-C3-N4 125°; C2-C3-N4-C5 156° | 4.73 |

NCc1cccc2ccc(O)cc12

| conformer | shape | ΔE (kJ/mol) |
| --- | --- | --- |
| 1 | H14-N1-C2-C3 56°; N1-C2-C3-C4 -114°; C9-C10-O11-H23 179° | 0.00 |
| 2 | H14-N1-C2-C3 -60°; N1-C2-C3-C4 0°; C9-C10-O11-H23 -180° | 2.69 |
| 3 | H14-N1-C2-C3 -57°; N1-C2-C3-C4 -104°; C9-C10-O11-H23 -1° | 2.97 |
| 4 | H14-N1-C2-C3 -59°; N1-C2-C3-C4 0°; C9-C10-O11-H23 -1° | 4.96 |
| 5 | H14-N1-C2-C3 -170°; N1-C2-C3-C4 -99°; C9-C10-O11-H23 -179° | 6.14 |